## Effects of one substituent (calculated, isolated molecules, 298.15 K, ±3 kJ/mol)

### Bond dissociation enthalpy

substituent: molecule; product; bond dissociation enthalpy (kJ/mol)
hydroxy: CS(=O)(=O)Oc1ncccc1O; CS(=O)(=O)Oc1n[c]ccc1O + [H]; 460
H: 2-methylsulfonyloxypyridine, CS(=O)(=O)Oc1ccccn1; CS(=O)(=O)Oc1ccc[c]n1 + [H]; 456
methylthio: CSc1cccnc1OS(C)(=O)=O; CSc1cc[c]nc1OS(C)(=O)=O + [H]; 459
vinyl: C=Cc1cccnc1OS(C)(=O)=O; C=Cc1cc[c]nc1OS(C)(=O)=O + [H]; 457
isopropyl: CC(C)c1cccnc1OS(C)(=O)=O; CC(C)c1cc[c]nc1OS(C)(=O)=O + [H]; 456
carbamoyl: CS(=O)(=O)Oc1ncccc1C(N)=O; CS(=O)(=O)Oc1n[c]ccc1C(N)=O + [H]; 457
ethynyl: C#Cc1cccnc1OS(C)(=O)=O; C#Cc1cc[c]nc1OS(C)(=O)=O + [H]; 457
amino: CS(=O)(=O)Oc1ncccc1N; CS(=O)(=O)Oc1n[c]ccc1N + [H]; 460

### Hydrolysis of the C(=O)-O bond with O

substituent: molecule; product; reaction enthalpy (kJ/mol)
cyclopropyl: CC(=O)OC(CCCO)C1CC1; CC(=O)O + OCCCC(O)C1CC1; 13
carbamoyl: CC(=O)OC(CCCO)C(N)=O; CC(=O)O + NC(=O)C(O)CCCO; 4
nitro: CC(=O)OC(CCCO)[N+](=O)[O-]; CC(=O)O + O=[N+]([O-])C(O)CCCO; -14
H: CC(=O)OCCCCO; CC(=O)O + OCCCCO; 13
dimethylphosphino: CC(=O)OC(CCCO)P(C)C; CC(=O)O + CP(C)C(O)CCCO; 14
hydroxy: CC(=O)OC(O)CCCO; CC(=O)O + OCCCC(O)O; 7
carboxy: CC(=O)OC(CCCO)C(=O)O; CC(=O)O + O=C(O)C(O)CCCO; 5